## Computed enthalpies of isomers of C10H11ClO (isolated molecules, 298.15 K, machine-learned potential, ±0.9 kJ/mol)

isomer: ΔH relative to the lowest isomer listed (kJ/mol)
C/C=C(\O)Cc1ccc(Cl)cc1: 0
C/C=C(/O)Cc1ccc(Cl)cc1: 6